# Computed conformers of COC(=O)[C@H]1CCC[C@H]2CCCc3cnnnc3[C@@H]21 (gas phase, atoms numbered as in the SMILES, hydrogens last, ±0.1 kcal/mol)

conformer: shape | relative energy (kcal/mol)
- 1: C1-O2-C3-O4 -3°; O2-C3-C5-C6 78°; C3 on C5 equatorial; C10 on C9 equatorial; C18 on C19 equatorial | 0.00
- 2: C1-O2-C3-O4 -2°; O2-C3-C5-C6 82°; C3 on C5 equatorial; C10 on C9 equatorial; C18 on C19 equatorial | 1.19
- 3: C1-O2-C3-O4 4°; O2-C3-C5-C6 -106°; C3 on C5 equatorial; C10 on C9 equatorial; C18 on C19 equatorial | 1.86
- 4: C1-O2-C3-O4 4°; O2-C3-C5-C6 -101°; C3 on C5 equatorial; C10 on C9 equatorial; C18 on C19 equatorial | 2.82